# Reaction enthalpies from bond strengths, computed (gas phase, 298.15 K, bond dissociation enthalpies in kcal/mol, from a machine-learned potential, ±0.5 kcal/mol)

C=CC(CCO)OC#N + hydrogen bromide, Br -> C=CC(Br)OC#N + ethanol, CCO; broken C-C in C=CC(CCO)OC#N 79.2, Br-H in hydrogen bromide, Br 87.2; formed C-Br in C=CC(Br)OC#N 53.8, C-H in ethanol, CCO 101.9; ΔH 166.4 - 155.7 = 10.7 kcal/mol

CC(F)N(C)C + methane, C -> CC(C)N(C)C + hydrogen fluoride, F; broken C-F in CC(F)N(C)C 113.6, C-H in methane, C 104.7; formed C-C in CC(C)N(C)C 80.6, F-H in hydrogen fluoride, F 136.3; ΔH 218.3 - 216.9 = 1.4 kcal/mol

CC#CC#[N+][O-] + hydrogen, [H][H] -> C#[N+][O-] + propyne, C#CC; broken C-C in CC#CC#[N+][O-] 132.7, H-H in hydrogen, [H][H] 104.1; formed C-H in C#[N+][O-] 104.7, C-H in propyne, C#CC 133.4; ΔH 236.8 - 238.1 = -1.3 kcal/mol

COC(=O)CC(C)CS + hydrogen peroxide, OO -> COC(=O)CC(O)CS + methanol, CO; broken C-C in COC(=O)CC(C)CS 88.2, O-O in hydrogen peroxide, OO 50.1; formed C-O in COC(=O)CC(O)CS 97.1, C-O in methanol, CO 91.8; ΔH 138.3 - 188.9 = -50.6 kcal/mol